Reaction energies, calculated (isolated molecules, 298.15 K, ±3 kJ/mol)

{"reaction": "FC(F)(F)c1ccc(CP)cc1 + methane, C = methylphosphine, CP + Cc1ccc(C(F)(F)F)cc1", "type": "exchange of groups with methane", "reaction_enthalpy_kj_per_mol": 10.6}
{"reaction": "FC(F)(F)c1ccc(CP)cc1 + methane, C = Cc1ccc(CP)cc1 + fluoroform, FC(F)F", "type": "exchange of groups with methane", "reaction_enthalpy_kj_per_mol": 24.1}
{"reaction": "COCCc1cccc(C(C)=O)c1 + nitric acid, O[N+](=O)[O-] = COCCc1cc(C(C)=O)cc([N+](=O)[O-])c1 + water, O", "type": "nitration of the aromatic ring with nitric acid", "reaction_enthalpy_kj_per_mol": -126.3}
{"reaction": "COCCc1cccc(C(C)=O)c1 + chlorine, ClCl = COCCc1cccc(C(C)=O)c1Cl + hydrogen chloride, Cl", "type": "chlorination of the aromatic ring", "reaction_enthalpy_kj_per_mol": -105.2}
{"reaction": "C=CCC=CC(C=O)C(C)=O + 1,3-butadiene, C=CC=C = CC(=O)C(C=O)C=CCC1CC=CCC1", "type": "Diels-Alder reaction with 1,3-butadiene", "reaction_enthalpy_kj_per_mol": -169.2}
{"reaction": "C=CCC=CC(C=O)C(C)=O + water, O = CC(=O)C(C=O)C=CCCCO", "type": "addition of water to the C=C bond", "reaction_enthalpy_kj_per_mol": -42.3}
{"reaction": "Cc1nccc(C(N)=O)n1 + water, O = Cc1nccc(C(=O)O)n1 + ammonia, N", "type": "hydrolysis of the C(=O)-N bond", "reaction_enthalpy_kj_per_mol": 17.5}
{"reaction": "Cc1nccc(C(N)=O)n1 + nitric acid, O[N+](=O)[O-] = Cc1ncc([N+](=O)[O-])c(C(N)=O)n1 + water, O", "type": "nitration of the aromatic ring with nitric acid", "reaction_enthalpy_kj_per_mol": -77.9}
{"reaction": "COC(=O)c1ccc2ccc(C(N)=O)nc2c1 + methane, C = COC(=O)c1ccc2ccc(C)nc2c1 + formamide, NC=O", "type": "exchange of groups with methane", "reaction_enthalpy_kj_per_mol": 43.6}
{"reaction": "COC(=O)c1ccc2ccc(C(N)=O)nc2c1 + methane, C = methyl formate, COC=O + Cc1ccc2ccc(C(N)=O)nc2c1", "type": "exchange of groups with methane", "reaction_enthalpy_kj_per_mol": 37.1}
{"reaction": "CC(C)C1CCCC(S(C)(=O)=O)O1 + chlorine, ClCl = CC(C)C1CC(Cl)CC(S(C)(=O)=O)O1 + hydrogen chloride, Cl", "type": "chlorination of a saturated carbon", "reaction_enthalpy_kj_per_mol": -132.1}
{"reaction": "CC(C)C1CCCC(S(C)(=O)=O)O1 + chlorine, ClCl = CC(C)C1CCCC(Cl)(S(C)(=O)=O)O1 + hydrogen chloride, Cl", "type": "chlorination of a saturated carbon", "reaction_enthalpy_kj_per_mol": -132.2}
{"reaction": "Cc1cc(NC(N)[N+](=O)[O-])c2nnc3nccnc3c2c1 + chlorine, ClCl = Cc1cc(NC(N)(Cl)[N+](=O)[O-])c2nnc3nccnc3c2c1 + hydrogen chloride, Cl", "type": "chlorination of a saturated carbon", "reaction_enthalpy_kj_per_mol": -114.8}
{"reaction": "Cc1cc(NC(N)[N+](=O)[O-])c2nnc3nccnc3c2c1 + 3 hydrogen, [H][H] = Cc1cc(NC(N)N)c2nnc3nccnc3c2c1 + 2 water, O", "type": "reduction of the nitro group with hydrogen", "reaction_enthalpy_kj_per_mol": -443.1}